**Proton affinities of CC(=O)c1c[nH]c2cc(C#N)ccc12, computed (isolated molecules, 298.15 K, machine-learned potential, ±2 kJ/mol)**

| ion formed | atom | proton affinity (kJ/mol) |
| --- | --- | --- |
| CC(=[OH+])c1c[nH]c2cc(C#N)ccc12 | O | 883.9 |
| CC(=O)c1c[nH]c2cc(C#[NH+])ccc12 | N | 838.3 |